Computed bond lengths and angles (gas phase, atoms numbered as in the SMILES, hydrogens last)

CO[C@H](O)Cc1ccc(C#N)cc1:

bond: length (Å)
- C1-O2: 1.418
- O2-C3: 1.398
- C3-O4: 1.402
- C3-C5: 1.526
- C5-C6: 1.502
- C6:C7: 1.397
- C7:C8: 1.385
- C8:C9: 1.397
- C9-C10: 1.434
- C10#N11: 1.158
- C9:C12: 1.394
- C12:C13: 1.389
- C13:C6: 1.396
- C1-H14: 1.085
- C1-H15: 1.093
- C1-H16: 1.089
- C3-H17: 1.094
- O4-H18: 0.963
- C5-H19: 1.089
- C5-H20: 1.089
- C7-H21: 1.080
- C8-H22: 1.080
- C12-H23: 1.080
- C13-H24: 1.082

angle: value (degrees)
- C1-O2-C3: 112.8
- O2-C3-O4: 112.2
- O2-C3-C5: 107.2
- O4-C3-C5: 112.5
- C3-C5-C6: 112.2
- C5-C6-C7: 120.8
- C5-C6-C13: 120.4
- C7-C6-C13: 118.8
- C6-C7-C8: 120.8
- C7-C8-C9: 119.8
- C8-C9-C10: 119.9
- C8-C9-C12: 120.1
- C10-C9-C12: 120.0
- C9-C10-N11: 180.0

CC(C)(C)Cc1ccncn1:

bond: length (Å)
- C1-C2: 1.526
- C2-C3: 1.526
- C2-C4: 1.527
- C2-C5: 1.545
- C5-C6: 1.498
- C6:C7: 1.393
- C7:C8: 1.384
- C8:N9: 1.336
- N9:C10: 1.332
- C10:N11: 1.333
- N11:C6: 1.340
- C1-H12: 1.090
- C1-H13: 1.091
- C1-H14: 1.089
- C3-H15: 1.090
- C3-H16: 1.092
- C3-H17: 1.090
- C4-H18: 1.091
- C4-H19: 1.091
- C4-H20: 1.091
- C5-H21: 1.093
- C5-H22: 1.091
- C7-H23: 1.080
- C8-H24: 1.083
- C10-H25: 1.082

angle: value (degrees)
- C1-C2-C3: 109.7
- C1-C2-C4: 109.3
- C1-C2-C5: 110.7
- C3-C2-C4: 109.2
- C3-C2-C5: 110.7
- C4-C2-C5: 107.2
- C2-C5-C6: 115.0
- C5-C6-C7: 122.1
- C5-C6-N11: 117.4
- C7-C6-N11: 120.5
- C6-C7-C8: 117.6
- C7-C8-N9: 122.5
- C8-N9-C10: 115.2
- N9-C10-N11: 127.5

O=C(O)C[SiH2]CC1CCC1:

bond: length (Å)
- O1=C2: 1.204
- C2-O3: 1.356
- C2-C4: 1.489
- C4-Si5: 1.892
- Si5-C6: 1.868
- C6-C7: 1.520
- C7-C8: 1.547
- C8-C9: 1.544
- C9-C10: 1.544
- C10-C7: 1.548
- O3-H11: 0.966
- C4-H12: 1.088
- C4-H13: 1.089
- Si5-H14: 1.478
- Si5-H15: 1.476
- C6-H16: 1.094
- C6-H17: 1.095
- C7-H18: 1.093
- C8-H19: 1.088
- C8-H20: 1.091
- C9-H21: 1.087
- C9-H22: 1.089
- C10-H23: 1.091
- C10-H24: 1.089

angle: value (degrees)
- O1-C2-O3: 121.9
- O1-C2-C4: 126.1
- O3-C2-C4: 111.9
- C2-C4-Si5: 111.7
- C4-Si5-C6: 110.6
- Si5-C6-C7: 113.3
- C6-C7-C8: 119.4
- C6-C7-C10: 119.1
- C8-C7-C10: 87.9
- C7-C8-C9: 88.2
- C8-C9-C10: 88.1
- C9-C10-C7: 88.2